Enthalpies of isomers (computed, gas phase, 298.15 K)

C12H14FNO (±0.03 eV)

isomer	relative enthalpy (eV)
CC(C)CC(=O)/N=C/c1ccc(F)cc1	0.000
C=CCCC(=O)NCc1ccc(F)cc1	0.106
C=CCN(C)C(=O)Cc1ccc(F)cc1	0.395
CC(=O)/C=C/N(C)Cc1ccc(F)cc1	0.571
CC(=O)CN(C)/C=C/c1ccc(F)cc1	0.776
CN(C)CC(=O)/C=C/c1ccc(F)cc1	0.969
C=CC/C(=N\Cc1ccc(F)cc1)OC	1.181
C=C[C@H](CN)O/C=C\c1ccc(F)cc1	1.467
C=C[C@H](N/C=C\F)c1ccc(OC)cc1	1.864
CN(/C=C/c1ccc(F)cc1)C[C@H]1CO1	2.006
O=N[C@H](Cc1ccc(F)cc1)C1CCC1	2.890
O=N[C@H](CC1CCC1)c1ccc(F)cc1	2.918

C11H21NO2 (±0.01 eV)

isomer	relative enthalpy (eV)
CO[C@H]1C[C@H](C(C)=O)C[C@H](N(C)C)C1	0.000
CO[C@H]1C[C@@H](C(C)=O)C[C@@H](N(C)C)C1	0.025
CO[C@H]1C[C@H](C(C)=O)C[C@@H](N(C)C)C1	0.050

C13H14N6O (±0.04 eV)

isomer	relative enthalpy (eV)
c1cc(CNc2cnc[nH]2)n(COc2cnccn2)c1	0.000
O[C@H](c1ccc2[nH]nnc2c1)[C@@H]1CCc2[nH]nnc2C1	0.374
O=C(Nc1ccnnc1)C1(NCc2cnccn2)CC1	0.798
C(=C\c1cnccn1)/OC[C@H]1CCNc2nncnc21	0.899
C#C[C@H]1CNCC[C@H]1NC(=O)c1ccnc2nn[nH]c12	1.049
NNc1cnccc1Cc1cc2n[nH]cc2cc1NO	1.935

C7H6N2O5 (±0.03 eV)

isomer	relative enthalpy (eV)
O=C(O)N(O)c1ccc([N+](=O)[O-])cc1	0.000
O=C(O)N(Oc1ccccc1)[N+](=O)[O-]	1.212

C9H12BNO3 (±0.03 eV)

isomer	relative enthalpy (eV)
CC(=O)c1cccc(N(C)B(O)O)c1	0.000
CC(=O)Nc1ccc(C)cc1B(O)O	0.046
CC(=O)Nc1cccc(CB(O)O)c1	0.062
CC(=O)NCc1cccc(B(O)O)c1	0.144
CC(=O)N[C@H](B(O)O)c1ccccc1	0.178
CCc1ccc2c(c1)OCN2B(O)O	0.243
O=CN(CB(O)O)Cc1ccccc1	0.571
CC(=O)c1cc(B(O)O)ccc1CN	0.726

C11H13NO3 (±0.011 eV)

isomer	relative enthalpy (eV)
C/N=C(/CCC(=O)O)Oc1ccccc1	0.000
C/N=C(\CCC(=O)O)Oc1ccccc1	0.070

C7H5N3O2 (±0.01 eV)

isomer	relative enthalpy (eV)
C#Cc1nncc(O)c1/C=N/O	0.000
C#Cc1nncc(O)c1/C=N\O	0.195

C16H23F3N2O2 (±0.014 eV)

isomer	relative enthalpy (eV)
CCc1cccc(CN[C@H]2OCC[C@H](OC(F)(F)F)N2CC)c1	0.000
CCc1cccc(CN[C@H]2OCC[C@@H](OC(F)(F)F)N2CC)c1	0.087